Computed geometry (gas phase, Å, at the energy minimum)

NC[C@]12CCCNC[C@]1(S(N)(=O)=O)CCC[C@@H]2F, C11H22FN3O2S

40
NC[C@]12CCCNC[C@]1(S(N)(=O)=O)CCC[C@@H]2F
H 1.711 3.216 -0.964
H -2.427 -0.115 -2.588
N -1.585 -0.271 -2.052
O 0.011 -2.673 1.338
F 2.739 0.500 1.269
H 0.047 -3.051 -1.109
C -1.850 0.166 -0.684
H -1.379 1.394 1.604
H 0.858 -1.224 -2.974
H 1.685 -1.194 1.449
C 0.878 -0.259 -2.461
C -1.366 0.307 1.721
C 0.924 0.346 2.746
C -0.833 -0.274 0.393
H -2.812 -0.249 -0.387
H -0.238 2.108 -0.478
C -0.531 -0.063 2.939
N 1.787 2.216 -0.828
H 1.621 0.354 -2.969
C 1.486 -0.128 1.421
C 0.671 1.761 0.001
C 1.352 -0.489 -1.012
H 2.397 -0.196 -0.961
H 1.013 1.432 2.792
C -0.466 0.413 -2.705
O -2.403 -2.260 0.965
H 1.349 -1.554 -0.784
H -1.273 -2.151 -1.648
H -0.654 0.391 -3.779
H 2.657 2.055 -0.337
H -0.418 1.468 -2.416
C 0.645 0.211 0.164
H -0.599 -1.134 3.126
H 1.550 -0.054 3.543
S -1.044 -2.109 0.549
H -0.937 0.440 3.816
H -1.942 1.256 -0.621
H 0.681 2.215 0.995
N -0.911 -2.786 -0.929
H -2.397 -0.016 1.855

Rotational constants (GHz): 0.511, 0.447, 0.324

NC[C@]12CCCNC[C@@]1(S(N)(=O)=O)CCC[C@H]2F, C11H22FN3O2S

40
NC[C@]12CCCNC[C@@]1(S(N)(=O)=O)CCC[C@H]2F
H 0.123 3.732 -1.076
C -1.074 -1.520 2.427
H 1.540 2.813 -1.531
H -1.982 0.543 -2.223
H 1.047 -2.437 -0.499
S -0.516 -1.468 -1.643
O 0.443 -1.114 -2.648
N 2.451 -1.090 -0.221
H 0.869 -1.268 3.228
H 0.309 1.297 -2.831
F -0.677 2.510 0.838
H 2.932 -1.100 0.668
C 1.903 0.244 -0.497
N -1.765 -1.630 1.152
C -1.897 -0.370 0.425
H 1.313 2.462 0.783
C 0.487 2.084 0.177
H 0.868 -1.978 1.628
H -2.006 1.690 -0.902
H 3.138 -1.316 -0.929
C 0.548 0.540 0.194
C -0.326 1.927 -2.211
H -2.026 0.482 1.103
H 1.684 0.487 1.985
N 0.109 -2.706 -0.806
H 2.598 1.022 -0.160
H -0.521 -2.889 -0.027
C 0.666 0.196 1.704
C -1.350 1.056 -1.501
H -2.792 -0.445 -0.189
C 0.506 2.719 -1.199
H -1.517 -0.740 3.065
H -1.184 -2.472 2.948
C 0.401 -1.211 2.242
O -1.842 -1.844 -2.028
H -2.688 -2.013 1.295
H -0.845 2.609 -2.884
H 1.802 0.337 -1.572
H 0.013 0.874 2.255
C -0.745 -0.011 -0.541

Rotational constants (GHz): 0.493, 0.441, 0.367

CC[C@H]1C=CCC[C@H]1[S@](C)=O, C9H16OS

27
CC[C@H]1C=CCC[C@H]1[S@](C)=O
H -1.915 -0.682 -3.478
H 0.535 -1.585 -0.836
C -0.709 -1.087 3.183
H 1.752 0.011 -2.270
C -1.078 -0.372 -1.508
H -0.556 -1.738 -3.104
H 2.073 1.822 1.333
C 0.011 1.269 1.010
C 1.333 0.323 -1.321
C -0.946 -0.726 -2.983
C 1.300 1.961 0.571
H 0.270 -1.558 3.248
H -1.435 0.655 -1.411
H 1.139 3.038 0.497
C 1.802 1.430 -0.740
H -0.832 1.660 0.440
C 0.242 -0.537 -0.740
S -1.257 -1.156 1.474
C 0.134 -0.229 0.760
H -1.435 -1.654 3.760
H 2.600 1.982 -1.222
H 1.031 -0.620 1.252
H -0.680 -0.058 3.534
H -0.185 1.486 2.060
O -1.085 -2.571 1.053
H -1.831 -1.023 -1.060
H -0.277 -0.042 -3.503

Rotational constants (GHz): 1.242, 0.814, 0.554

CC[C@H]1C=CCC[C@@H]1[S@@](C)=O, C9H16OS

27
CC[C@H]1C=CCC[C@@H]1[S@@](C)=O
H -0.300 -2.903 -1.257
C -1.129 0.527 1.702
H -1.863 -0.234 1.427
C 0.731 1.450 -2.998
H -1.641 -1.005 -0.680
H 1.544 1.882 -3.576
H 1.286 -1.112 2.131
H -1.804 0.711 3.750
H 0.332 0.581 -3.518
H -0.040 2.197 -2.821
C -0.714 -0.789 -1.215
H -1.555 1.496 1.431
C -0.128 0.485 -0.614
C -0.889 0.486 3.205
H 1.034 -1.922 -1.813
C 0.811 -0.998 1.165
H 1.378 -2.922 0.580
H -0.988 -0.644 -2.259
S 1.442 0.963 -1.421
H 0.844 1.122 1.173
C 0.153 0.325 0.882
H -0.787 1.343 -0.770
H -0.545 -0.496 3.527
H -0.136 1.219 3.495
C 0.855 -2.016 0.301
C 0.238 -1.972 -1.064
O 1.870 2.225 -0.763

Rotational constants (GHz): 1.344, 0.744, 0.601

NCc1cccc(S(N)(=O)=O)c1, C7H10N2O2S

22
NCc1cccc(S(N)(=O)=O)c1
C 2.044 0.237 -0.684
H 1.000 -2.378 3.689
H 0.966 -2.907 2.152
H -1.835 2.983 -2.461
C 0.188 -1.033 2.384
H 1.182 0.957 -2.531
H -2.981 2.376 -1.386
C 1.782 -0.282 0.577
O -2.756 -0.035 -1.811
C 0.469 -0.485 1.007
H 0.315 -0.232 3.115
C 0.999 0.570 -1.540
C -0.304 0.372 -1.105
H -1.605 -0.331 0.446
C -0.578 -0.159 0.153
H -0.863 -1.340 2.428
H 3.066 0.378 -1.007
N 1.132 -2.092 2.729
S -1.644 0.788 -2.168
N -2.030 2.324 -1.722
H 2.592 -0.555 1.238
O -1.136 0.844 -3.501

Rotational constants (GHz): 1.798, 0.475, 0.412

CC(C)c1[nH]c(/N=C/n2cncc2OC(F)(F)F)cc1[Si](C)(C)C, C15H21F3N4OSi

45
CC(C)c1[nH]c(/N=C/n2cncc2OC(F)(F)F)cc1[Si](C)(C)C
H 0.974 -4.104 0.329
H -1.128 -2.164 -3.547
C 0.016 -4.174 -0.189
C 0.682 0.042 0.668
N 1.689 0.712 1.344
Si -2.391 -0.891 -1.835
C -1.021 -0.788 -0.586
C -4.035 -1.162 -0.984
H -1.656 -4.580 1.963
O 2.205 4.832 1.082
H -3.231 0.721 -3.511
N 0.464 -1.269 1.006
H -0.361 -3.512 2.480
H -2.075 -3.258 -2.540
H 4.582 5.232 2.791
H -0.335 -5.202 -0.107
H 3.861 1.109 2.881
H -1.495 0.921 -3.276
C -0.563 -1.784 0.268
H 0.992 -1.745 1.716
C -2.438 0.730 -2.762
C 3.802 2.160 2.666
H -4.248 -0.344 -0.293
C -0.999 -3.207 0.424
H -4.849 -1.213 -1.709
H -2.869 -2.321 -3.803
H -2.002 -2.882 2.324
C -0.221 0.367 -0.322
H -1.936 -3.304 -0.128
N 4.588 3.098 3.123
H 1.174 2.593 0.564
F 3.746 6.032 0.009
H 0.186 -3.947 -1.240
N 2.830 2.659 1.835
C -1.274 -3.562 1.884
H -2.630 1.566 -2.087
C -2.087 -2.289 -3.042
C 4.124 4.283 2.584
F 3.016 4.233 -0.904
C 1.810 1.965 1.181
H -0.300 1.321 -0.819
F 1.718 5.940 -0.702
C 3.052 4.022 1.794
H -4.043 -2.090 -0.409
C 2.680 5.255 -0.121

Rotational constants (GHz): 0.357, 0.095, 0.080